## Calculated bond dissociation enthalpies (isolated molecules, 298.15 K, some bonds left out, machine-learned potential, ±0.6 kcal/mol)

### C#Cc1c(NC=O)c(F)cc(F)c1C(=NOB(O)O)C(F)(F)F

| bond | radicals formed | bond dissociation enthalpy (kcal/mol) |
| --- | --- | --- |
| N-O | C#Cc1c(NC=O)c(F)cc(F)c1C(=[N])C(F)(F)F + [O]B(O)O | 64.6 |
| C-N | C#Cc1c([NH])c(F)cc(F)c1C(=NOB(O)O)C(F)(F)F + [CH]=O (formyl radical) | 81.6 |
| C-C | C#Cc1c([C]=NOB(O)O)c(F)cc(F)c1NC=O + F[C](F)F | 94.7 |
| C-H | C#Cc1c(N[C]=O)c(F)cc(F)c1C(=NOB(O)O)C(F)(F)F + [H] (hydrogen atom) | 95.0 |
| N-H | C#Cc1c([N]C=O)c(F)cc(F)c1C(=NOB(O)O)C(F)(F)F + [H] (hydrogen atom) | 99.2 |
| B-O | C#Cc1c(NC=O)c(F)cc(F)c1C(=N[O])C(F)(F)F + O[B]O | 112.2 |
| C-N | C#Cc1[c]c(F)cc(F)c1C(=NOB(O)O)C(F)(F)F + [NH]C=O | 112.4 |
| C-F | C#Cc1c(NC=O)c(F)cc(F)c1C(=NOB(O)O)[C](F)F + [F] (fluorine atom) | 114.1 |
| C-C | C#Cc1[c]c(F)cc(F)c1NC=O + OB(O)ON=[C]C(F)(F)F | 114.3 |
| C-H | C#Cc1c(NC=O)c(F)[c]c(F)c1C(=NOB(O)O)C(F)(F)F + [H] (hydrogen atom) | 118.6 |
| C-F | C#Cc1c(NC=O)[c]cc(F)c1C(=NOB(O)O)C(F)(F)F + [F] (fluorine atom) | 121.5 |
| O-H | C#Cc1c(NC=O)c(F)cc(F)c1C(=NOB([O])O)C(F)(F)F + [H] (hydrogen atom) | 122.0 |
| C-F | C#Cc1c(C(=NOB(O)O)C(F)(F)F)[c]cc(F)c1NC=O + [F] (fluorine atom) | 124.4 |
| C-H | [C]#Cc1c(NC=O)c(F)cc(F)c1C(=NOB(O)O)C(F)(F)F + [H] (hydrogen atom) | 131.4 |
| C-C | [C]#C + O=CNc1[c]c(C(=NOB(O)O)C(F)(F)F)c(F)cc1F | 140.9 |
| B-O | C#Cc1c(NC=O)c(F)cc(F)c1C(=NO[B]O)C(F)(F)F + [OH] (hydroxyl radical) | 151.8 |

### C#Cc1c(Oc2nnn[nH]2)ccc2n[nH]c(C)c12

| bond | radicals formed | bond dissociation enthalpy (kcal/mol) |
| --- | --- | --- |
| C-O | C#Cc1c([O])ccc2n[nH]c(C)c12 + [c]1nnn[nH]1 | 81.1 |
| C-O | C#Cc1[c]ccc2n[nH]c(C)c12 + [O]c1nnn[nH]1 | 82.7 |
| C-H | C#Cc1c(Oc2nnn[nH]2)ccc2n[nH]c([CH2])c12 + [H] (hydrogen atom) | 86.4 |
| N-H | C#Cc1c(Oc2nnn[nH]2)ccc2c1=C(C)[N]N=2 + [H] (hydrogen atom) | 92.9 |
| N-H | C#Cc1c(OC2=NN=N[N]2)ccc2n[nH]c(C)c12 + [H] (hydrogen atom) | 100.8 |
| C-C | C#Cc1c(Oc2nnn[nH]2)ccc2n[nH][c]c12 + [CH3] (methyl radical) | 113.7 |
| C-H | C#Cc1c(Oc2nnn[nH]2)c[c]c2n[nH]c(C)c12 + [H] (hydrogen atom) | 115.0 |
| C-H | C#Cc1c(Oc2nnn[nH]2)[c]cc2n[nH]c(C)c12 + [H] (hydrogen atom) | 115.1 |
| C-H | [C]#Cc1c(Oc2nnn[nH]2)ccc2n[nH]c(C)c12 + [H] (hydrogen atom) | 125.3 |
| C-C | [C]#C + Cc1[nH]nc2ccc(Oc3nnn[nH]3)[c]c12 | 141.1 |

### C#Cc1c(S(C)(=O)=O)coc1NC(=O)CC(C)(C)C

| bond | radicals formed | bond dissociation enthalpy (kcal/mol) |
| --- | --- | --- |
| C-N | C#Cc1c(S(C)(=O)=O)coc1[NH] + CC(C)(C)C[C]=O | 70.2 |
| C-S | C#Cc1c([S](=O)=O)coc1NC(=O)CC(C)(C)C + [CH3] (methyl radical) | 74.3 |
| C-C | C#Cc1c(S(C)(=O)=O)coc1NC([CH2])=O + C[C](C)C (tert-butyl radical) | 84.0 |
| N-H | C#Cc1c(S(C)(=O)=O)coc1[N]C(=O)CC(C)(C)C + [H] (hydrogen atom) | 86.7 |
| C-C | C#Cc1c(S(C)(=O)=O)coc1NC(=O)C[C](C)C + [CH3] (methyl radical) | 87.1 |
| C-S | C#Cc1[c]coc1NC(=O)CC(C)(C)C + C[S](=O)=O | 89.4 |
| C-C | C#Cc1c(S(C)(=O)=O)coc1N[C]=O + [CH2]C(C)(C)C | 89.9 |
| C-H | C#Cc1c(S(C)(=O)=O)coc1NC(=O)[CH]C(C)(C)C + [H] (hydrogen atom) | 96.0 |
| C-H | C#Cc1c(S(C)(=O)=O)coc1NC(=O)CC([CH2])(C)C + [H] (hydrogen atom) | 103.1 |
| C-H | C#Cc1c(S([CH2])(=O)=O)coc1NC(=O)CC(C)(C)C + [H] (hydrogen atom) | 104.7 |
| C-N | C#Cc1[c]occ1S(C)(=O)=O + CC(C)(C)CC([NH])=O | 118.4 |
| C-H | C#Cc1c(S(C)(=O)=O)[c]oc1NC(=O)CC(C)(C)C + [H] (hydrogen atom) | 121.9 |
| C-H | [C]#Cc1c(S(C)(=O)=O)coc1NC(=O)CC(C)(C)C + [H] (hydrogen atom) | 123.7 |
| C-C | [C]#C + CC(C)(C)CC(=O)Nc1[c]c(S(C)(=O)=O)co1 | 147.3 |

### C#Cc1c[nH]c(CC)c1B(O)OC

| bond | radicals formed | bond dissociation enthalpy (kcal/mol) |
| --- | --- | --- |
| C-C | C#Cc1c[nH]c([CH2])c1B(O)OC + [CH3] (methyl radical) | 75.6 |
| C-O | C#Cc1c[nH]c(CC)c1B([O])O + [CH3] (methyl radical) | 91.7 |
| N-H | C#CC1=C[N]C(CC)=C1B(O)OC + [H] (hydrogen atom) | 92.2 |
| C-H | C#Cc1c[nH]c(CC)c1B(O)O[CH2] + [H] (hydrogen atom) | 97.2 |
| C-H | C#Cc1c[nH]c(C[CH2])c1B(O)OC + [H] (hydrogen atom) | 101.3 |
| C-C | C#Cc1c[nH][c]c1B(O)OC + [CH2]C (ethyl radical) | 111.3 |
| O-H | C#Cc1c[nH]c(CC)c1B([O])OC + [H] (hydrogen atom) | 118.6 |
| C-H | C#Cc1[c][nH]c(CC)c1B(O)OC + [H] (hydrogen atom) | 120.4 |
| C-H | [C]#Cc1c[nH]c(CC)c1B(O)OC + [H] (hydrogen atom) | 123.3 |
| C-B | C#Cc1[c]c(CC)[nH]c1 + CO[B]O | 133.1 |
| B-O | C#Cc1c[nH]c(CC)c1[B]O + C[O] (methoxy radical) | 138.2 |
| C-C | [C]#C + CCc1[nH]c[c]c1B(O)OC | 149.0 |

### C#Cc1c[nH]c(N)c1

| bond | radicals formed | bond dissociation enthalpy (kcal/mol) |
| --- | --- | --- |
| N-H | C#CC1=C[N]C(N)=C1 + [H] (hydrogen atom) | 78.0 |
| N-H | C#Cc1c[nH]c([NH])c1 + [H] (hydrogen atom) | 79.2 |
| C-N | C#Cc1c[c][nH]c1 + [NH2] (amino radical) | 109.0 |
| C-H | C#Cc1[c][nH]c(N)c1 + [H] (hydrogen atom) | 119.7 |
| C-H | C#Cc1[c]c(N)[nH]c1 + [H] (hydrogen atom) | 120.5 |
| C-H | [C]#Cc1c[nH]c(N)c1 + [H] (hydrogen atom) | 124.8 |
| C-C | [C]#C + Nc1c[c]c[nH]1 | 147.0 |

### C#Cc1cc(Br)c(O)c2nnc(C=O)c(Br)c12

| bond | radicals formed | bond dissociation enthalpy (kcal/mol) |
| --- | --- | --- |
| C-Br | C#Cc1cc(Br)c(O)c2nnc(C=O)[c]c12 + [Br] (bromine atom) | 73.8 |
| C-Br | C#Cc1c[c]c(O)c2nnc(C=O)c(Br)c12 + [Br] (bromine atom) | 82.8 |
| O-H | C#Cc1cc(Br)c([O])c2nnc(C=O)c(Br)c12 + [H] (hydrogen atom) | 90.6 |
| C-C | C#Cc1cc(Br)c(O)c2nn[c]c(Br)c12 + [CH]=O (formyl radical) | 92.7 |
| C-H | C#Cc1[c]c(Br)c(O)c2nnc(C=O)c(Br)c12 + [H] (hydrogen atom) | 114.9 |
| C-O | C#Cc1cc(Br)[c]c2nnc(C=O)c(Br)c12 + [OH] (hydroxyl radical) | 119.9 |
| C-H | [C]#Cc1cc(Br)c(O)c2nnc(C=O)c(Br)c12 + [H] (hydrogen atom) | 129.6 |
| C-C | [C]#C + O=Cc1nnc2c(O)c(Br)c[c]c2c1Br | 135.3 |